Geometry (computed, isolated molecules, Å, at the energy minimum):

22
C6H14OSi
C 0.133 -0.976 -0.439
C 1.087 -1.493 2.446
Si 1.644 -1.176 0.639
H 2.430 -2.368 0.249
C 0.434 1.333 -1.389
H -1.706 -0.159 -2.257
H -2.518 -0.306 -0.695
H 0.360 -1.363 -1.436
H -0.610 -1.655 -0.006
C -0.704 1.047 0.814
H -0.004 2.326 -1.493
H -1.208 2.010 0.724
H -1.311 0.395 1.442
C -0.482 0.431 -0.566
H -2.283 1.287 -1.422
O -0.068 -1.759 2.720
H 2.562 -0.016 0.655
H 0.584 0.923 -2.389
C -1.828 0.306 -1.278
H 1.411 1.447 -0.919
H 1.831 -1.457 3.269
H 0.244 1.223 1.329

Structure: CC(C)(C)C[SiH2]C=O